## Dissociation curves, computed (gas phase, molecules kept rigid in the shapes that they have in contact, zero with the same shapes far apart, ±0.1 kcal/mol)

### BCCF and Br (hydrogen bromide), F···Br

distance (Å): energy (kcal/mol)
- 2.97: -1.3
- 3.17: -3.4
- 3.37: -3.8
- 3.57: -3.5
- 3.77: -3.1
- 4.07: -2.3
- 4.37: -1.7
- 4.87: -1.0
- 5.37: -0.6
- 6.37: -0.3
- 7.37: -0.1
- 9.37: 0.0

### C[SiH2]C(F)F and CNC (dimethylamine), C···N

- 2.96: -2.5
- 3.16: -4.4
- 3.36: -4.8
- 3.56: -4.6
- 3.76: -4.1
- 4.06: -3.3
- 4.36: -2.5
- 4.86: -1.6
- 5.36: -1.1
- 6.36: -0.5
- 7.36: -0.3
- 9.36: -0.1

### N=CC=O and O=c1cc[nH]c(=O)[nH]1 (uracil), O···H

- 1.49: -3.9
- 1.69: -9.5
- 1.89: -10.7
- 2.09: -10.1
- 2.29: -8.8
- 2.59: -6.9
- 2.89: -5.2
- 3.39: -3.3
- 3.89: -2.2
- 4.89: -1.1
- 5.89: -0.6
- 7.89: -0.3

### CO (methanol) and CSC (dimethyl sulfide), H···S

- 1.98: -2.1
- 2.18: -5.1
- 2.38: -5.7
- 2.58: -5.4
- 2.78: -4.6
- 3.08: -3.5
- 3.38: -2.5
- 3.88: -1.5
- 4.38: -0.9
- 5.38: -0.4
- 6.38: -0.2
- 8.38: -0.1

### NC(N)=[NH2+] (guanidinium) and C1CCCC1 (cyclopentane), H···C

- 1.93: -3.5
- 2.13: -7.0
- 2.33: -7.8
- 2.53: -7.4
- 2.73: -6.5
- 3.03: -5.1
- 3.33: -3.9
- 3.83: -2.5
- 4.33: -1.7
- 5.33: -0.9
- 6.33: -0.5
- 8.33: -0.2

### BCC1CCC1 and c1cc[nH]c1 (pyrrole), B···C

- 2.14: -2.8
- 2.34: -7.4
- 2.54: -8.4
- 2.74: -7.8
- 2.94: -6.8
- 3.24: -5.0
- 3.54: -3.6
- 4.04: -2.1
- 4.54: -1.2
- 5.54: -0.4
- 6.54: -0.2
- 8.54: -0.1